**Conformers, calculated (gas phase, atoms numbered as in the SMILES, hydrogens last, machine-learned potential, ±0.1 kcal/mol)**

**C#CCC(=O)CCC(=O)C(F)F**

conformer: shape | energy above the lowest (kcal/mol)
1: C2-C3-C4-O5 -140°; C3-C4-C6-C7 157°; C4-C6-C7-C8 -67°; C6-C7-C8-O9 0°; C7-C8-C10-F11 66° | 0.00
2: C2-C3-C4-O5 149°; C3-C4-C6-C7 -171°; C4-C6-C7-C8 -64°; C6-C7-C8-O9 -42°; C7-C8-C10-F11 45° | 1.05
3: C2-C3-C4-O5 12°; C3-C4-C6-C7 -152°; C4-C6-C7-C8 67°; C6-C7-C8-O9 -1°; C7-C8-C10-F11 52° | 1.36
4: C2-C3-C4-O5 -145°; C3-C4-C6-C7 175°; C4-C6-C7-C8 -179°; C6-C7-C8-O9 4°; C7-C8-C10-F11 -54° | 1.53

**C#CCC(=O)CCC(=O)C(N)=O**

1: C2-C3-C4-O5 -142°; C3-C4-C6-C7 163°; C4-C6-C7-C8 -66°; C6-C7-C8-O9 -6°; C7-C8-C10-N11 -177° | 0.00
2: C2-C3-C4-O5 143°; C3-C4-C6-C7 -158°; C4-C6-C7-C8 66°; C6-C7-C8-O9 2°; C7-C8-C10-N11 177° | 0.01
3: C2-C3-C4-O5 -169°; C3-C4-C6-C7 179°; C4-C6-C7-C8 67°; C6-C7-C8-O9 16°; C7-C8-C10-N11 178° | 0.58
4: C2-C3-C4-O5 11°; C3-C4-C6-C7 -158°; C4-C6-C7-C8 66°; C6-C7-C8-O9 3°; C7-C8-C10-N11 177° | 1.27
5: C2-C3-C4-O5 135°; C3-C4-C6-C7 -179°; C4-C6-C7-C8 176°; C6-C7-C8-O9 -4°; C7-C8-C10-N11 179° | 1.87

**C#CCC(=O)CCC(=O)C=C**

1: C2-C3-C4-O5 -136°; C3-C4-C6-C7 145°; C4-C6-C7-C8 -65°; C6-C7-C8-O9 2°; C7-C8-C10-C11 -1° | 0.00
2: C2-C3-C4-O5 -133°; C3-C4-C6-C7 144°; C4-C6-C7-C8 -64°; C6-C7-C8-O9 1°; C7-C8-C10-C11 180° | 0.34
3: C2-C3-C4-O5 -8°; C3-C4-C6-C7 143°; C4-C6-C7-C8 -66°; C6-C7-C8-O9 0°; C7-C8-C10-C11 -2° | 1.23
4: C2-C3-C4-O5 -127°; C3-C4-C6-C7 -178°; C4-C6-C7-C8 -176°; C6-C7-C8-O9 3°; C7-C8-C10-C11 -1° | 1.71

**C#CCC(=O)CCC(=O)N(C)C**

1: C2-C3-C4-O5 -132°; C3-C4-C6-C7 140°; C4-C6-C7-C8 -63°; C6-C7-C8-O9 -1°; C7-C8-N10-C11 -8° | 0.00
2: C2-C3-C4-O5 -133°; C3-C4-C6-C7 142°; C4-C6-C7-C8 -63°; C6-C7-C8-O9 -2°; C7-C8-N10-C11 -11° | 0.02
3: C2-C3-C4-O5 -8°; C3-C4-C6-C7 140°; C4-C6-C7-C8 -65°; C6-C7-C8-O9 -3°; C7-C8-N10-C11 -8° | 1.14
4: C2-C3-C4-O5 -7°; C3-C4-C6-C7 139°; C4-C6-C7-C8 -64°; C6-C7-C8-O9 -4°; C7-C8-N10-C11 -10° | 1.15

**C#CCC(=O)CCC(=O)OC**

1: C2-C3-C4-O5 -137°; C3-C4-C6-C7 148°; C4-C6-C7-C8 -64°; C6-C7-C8-O9 -3°; C7-C8-O10-C11 -179° | 0.00
2: C2-C3-C4-O5 -138°; C3-C4-C6-C7 153°; C4-C6-C7-C8 -64°; C6-C7-C8-O9 -5°; C7-C8-O10-C11 -179° | 0.01
3: C2-C3-C4-O5 10°; C3-C4-C6-C7 -145°; C4-C6-C7-C8 65°; C6-C7-C8-O9 1°; C7-C8-O10-C11 179° | 1.21

**C#CCC(=O)CCC(=O)[Si](C)(C)C**

1: C2-C3-C4-O5 134°; C3-C4-C6-C7 -144°; C4-C6-C7-C8 64°; C6-C7-C8-O9 0°; C7-C8-Si10-C11 -100° | 0.00
2: C2-C3-C4-O5 136°; C3-C4-C6-C7 -149°; C4-C6-C7-C8 63°; C6-C7-C8-O9 3°; C7-C8-Si10-C11 -48° | 0.01
3: C2-C3-C4-O5 -11°; C3-C4-C6-C7 147°; C4-C6-C7-C8 -64°; C6-C7-C8-O9 -5°; C7-C8-Si10-C11 33° | 1.13
4: C2-C3-C4-O5 122°; C3-C4-C6-C7 172°; C4-C6-C7-C8 173°; C6-C7-C8-O9 -2°; C7-C8-Si10-C11 -39° | 2.16
5: C2-C3-C4-O5 124°; C3-C4-C6-C7 177°; C4-C6-C7-C8 175°; C6-C7-C8-O9 -1°; C7-C8-Si10-C11 57° | 2.18